Computed effects of one substituent (gas phase, 298.15 K, ±0.5 kcal/mol)

**Bond dissociation enthalpy**

substituent	molecule	product	bond dissociation enthalpy (kcal/mol)
acetamido	CC(=O)NNC(N)=O	CC(=O)N[NH] + N[C]=O	74.4
methylthio	CSNC(N)=O	CS[NH] + N[C]=O	76.6
acetoxy	CC(=O)ONC(N)=O	CC(=O)O[NH] + N[C]=O	79.1
trifluoromethoxy	NC(=O)NOC(F)(F)F	N[C]=O + [NH]OC(F)(F)F	79.7
4-chlorophenyl	NC(=O)Nc1ccc(Cl)cc1	N[C]=O + [NH]c1ccc(Cl)cc1	80.4
aminomethyl	NCNC(N)=O	[NH]CN + N[C]=O	94.9
H	urea (NC(N)=O)	[NH2] + N[C]=O	96.9
trimethylsilyl	C[Si](C)(C)NC(N)=O	C[Si](C)(C)[NH] + N[C]=O	104.6

**Proton affinity**

substituent	molecule	product	proton affinity (kcal/mol)
cyano	N#CC(CO)CO	N#CC(CO)C[OH2+]	192.7
nitro	O=[N+]([O-])C(CO)CO	O=[N+]([O-])C(CO)C[OH2+]	194.4
hydroxy	glycerol (OCC(O)CO)	OCC(O)C[OH2+]	201.6
H	OCCCO	OCCC[OH2+]	204.2
2-thienyl	OCC(CO)c1cccs1	OCC(C[OH2+])c1cccs1	206.1
benzyl	OCC(CO)Cc1ccccc1	OCC(C[OH2+])Cc1ccccc1	207.0
4-methylphenyl	Cc1ccc(C(CO)CO)cc1	Cc1ccc(C(CO)C[OH2+])cc1	208.1
tert-butyl	CC(C)(C)C(CO)CO	CC(C)(C)C(CO)C[OH2+]	208.5